## Conformers of Cc1ncc(C[C@H]2CC[C@H]3CCC[C@H]3O2)c(C)n1, calculated (isolated molecules, atoms numbered as in the SMILES, hydrogens last, from a machine-learned potential, ±0.004 eV)

| conformer | shape | ΔE (eV) |
| --- | --- | --- |
| 1 | C4-C5-C6-C7 -75°; C5-C6-C7-C8 -59°; C6 on C7 equatorial; C11 on C10 axial; C13 on C14 equatorial | 0.000 |
| 2 | C4-C5-C6-C7 -95°; C5-C6-C7-C8 66°; C6 on C7 equatorial; C11 on C10 axial; C13 on C14 equatorial | 0.013 |
| 3 | C4-C5-C6-C7 75°; C5-C6-C7-C8 65°; C6 on C7 equatorial; C11 on C10 axial; C13 on C14 equatorial | 0.026 |
| 4 | C4-C5-C6-C7 1°; C5-C6-C7-C8 173°; C6 on C7 equatorial; C11 on C10 axial; C13 on C14 equatorial | 0.042 |
| 5 | C4-C5-C6-C7 -83°; C5-C6-C7-C8 178° | 0.110 |